Calculated positions (bohr) and forces (hartree/bohr, ±0.00018), a distorted molecule. Atoms in the order of the SMILES, hydrogens last

CS(=O)(=O)[C@H]1C=C([SiH3])C1

Energy above the relaxed shape: 0.1319 hartree

19
positions, forces
C 3.665 2.488 1.157 -0.1792 -0.2102 0.0214
S 0.634 3.090 3.002 -0.0322 0.0794 -0.1805
O 0.931 2.368 5.432 0.0172 -0.0422 0.1238
O -0.319 5.706 2.440 0.0265 -0.0609 0.0103
C -1.634 0.967 1.329 -0.0383 0.0263 0.0512
C -1.856 0.846 -1.435 0.0204 -0.0458 -0.0149
C -1.362 -1.786 -1.616 -0.0148 0.0808 0.0600
Si -0.902 -3.919 -4.169 -0.0070 -0.0069 -0.0540
C -1.285 -1.845 1.586 0.0502 0.0362 -0.1032
H 3.339 2.740 -0.604 -0.0161 0.0272 -0.1171
H 3.899 0.276 1.544 0.0014 0.0498 -0.0086
H 4.702 3.399 2.078 0.1739 0.1417 0.1281
H -3.357 1.594 2.360 0.0053 0.0023 -0.0082
H -2.221 2.349 -2.797 0.0025 -0.0065 0.0020
H -1.119 -2.458 -6.822 -0.0013 -0.0157 0.0309
H -2.697 -6.094 -4.052 0.0032 0.0056 -0.0011
H 1.656 -4.925 -4.140 0.0077 -0.0037 0.0030
H -2.466 -3.219 2.072 -0.0604 -0.0409 0.0385
H 0.556 -2.246 2.063 0.0411 -0.0167 0.0187

Bond to hydrogen, length, relaxed length, force on H away from its neighbour:
C1–H10 1.809 2.051 0.1207
C1–H11 2.258 2.053 -0.0501
C1–H12 1.659 2.055 0.2576
C5–H13 2.104 2.063 -0.0077
C6–H14 2.061 2.044 -0.0065
Si8–H15 3.036 2.786 -0.0345
Si8–H16 2.822 2.786 -0.0064
Si8–H17 2.749 2.789 0.0086
C9–H18 1.876 2.058 0.0780
C9–H19 1.944 2.058 0.0470